# Calculated bond dissociation enthalpy by substituent (gas phase, 298.15 K, ±2 kJ/mol)

substituent: molecule, product, bond dissociation enthalpy (kJ/mol)
- acetoxy: CC(=O)OCC(=O)CC#N, CC(=O)OCC(=O)[CH]C#N + [H], 376.2
- hydroxymethyl: N#CCC(=O)CCO, N#C[CH]C(=O)CCO + [H], 373.5
- cyano: N#CCC(=O)CC#N, N#C[CH]C(=O)CC#N + [H], 377.7
- amino: N#CCC(=O)CN, N#C[CH]C(=O)CN + [H], 373.6
- aminomethyl: N#CCC(=O)CCN, N#C[CH]C(=O)CCN + [H], 379.9
- H: CC(=O)CC#N, CC(=O)[CH]C#N + [H], 373.0
- tert-butyl: CC(C)(C)CC(=O)CC#N, CC(C)(C)CC(=O)[CH]C#N + [H], 371.5
- nitro: N#CCC(=O)C[N+](=O)[O-], N#C[CH]C(=O)C[N+](=O)[O-] + [H], 375.7
- cyclopropyl: N#CCC(=O)CC1CC1, N#C[CH]C(=O)CC1CC1 + [H], 374.5
- 4-(trifluoromethyl)phenyl: N#CCC(=O)Cc1ccc(C(F)(F)F)cc1, N#C[CH]C(=O)Cc1ccc(C(F)(F)F)cc1 + [H], 384.2
- methylsulfonyl: CS(=O)(=O)CC(=O)CC#N, CS(=O)(=O)CC(=O)[CH]C#N + [H], 380.1
- vinyl: C=CCC(=O)CC#N, C=CCC(=O)[CH]C#N + [H], 377.1
- fluoro: N#CCC(=O)CF, N#C[CH]C(=O)CF + [H], 374.9
- trifluoromethyl: N#CCC(=O)CC(F)(F)F, N#C[CH]C(=O)CC(F)(F)F + [H], 374.5
- ethyl: CCCC(=O)CC#N, CCCC(=O)[CH]C#N + [H], 373.7
- carbamoyl: N#CCC(=O)CC(N)=O, N#C[CH]C(=O)CC(N)=O + [H], 380.0
- 4-methylphenyl: Cc1ccc(CC(=O)CC#N)cc1, Cc1ccc(CC(=O)[CH]C#N)cc1 + [H], 376.2
- allyl: C=CCCC(=O)CC#N, C=CCCC(=O)[CH]C#N + [H], 373.8
- carboxy: N#CCC(=O)CC(=O)O, N#C[CH]C(=O)CC(=O)O + [H], 377.8
- formyl: N#CCC(=O)CC=O, N#C[CH]C(=O)CC=O + [H], 377.6